## Reaction enthalpies from bond strengths (calculated, isolated molecules, 298.15 K, bond dissociation enthalpies in kJ/mol, ±3 kJ/mol)

CC(=O)NCNS(=O)(=O)c1cccc(C(=O)O)c1 + Cl -> CCl + O=CNCNS(=O)(=O)c1cccc(C(=O)O)c1; broken C-C in CC(=O)NCNS(=O)(=O)c1cccc(C(=O)O)c1 382.2, Cl-H in Cl 431.1; formed C-Cl in CCl 349.7, C-H in O=CNCNS(=O)(=O)c1cccc(C(=O)O)c1 398.8; ΔH 813.3 - 748.5 = 64.8 kJ/mol